Conformers, computed (isolated molecules, atoms numbered as in the SMILES, hydrogens last, ±0.1 kcal/mol)

**NCc1cccc2nc(OC[C@@H]3CC[C@@H]4CC[C@@H]4C3)cnc12**

conformer: shape, ΔE (kcal/mol)
- 1: H23-N1-C2-C3 63°; N1-C2-C3-C4 112°; N8-C9-O10-C11 1°; C9-O10-C11-C12 80°; O10-C11-C12-C13 -177°, 0.00
- 2: H23-N1-C2-C3 -70°; N1-C2-C3-C4 -111°; N8-C9-O10-C11 1°; C9-O10-C11-C12 81°; O10-C11-C12-C13 -178°, 0.91
- 3: H23-N1-C2-C3 -175°; N1-C2-C3-C4 112°; N8-C9-O10-C11 1°; C9-O10-C11-C12 82°; O10-C11-C12-C13 -177°, 0.94
- 4: H23-N1-C2-C3 59°; N1-C2-C3-C4 1°; N8-C9-O10-C11 1°; C9-O10-C11-C12 -179°; O10-C11-C12-C13 -62°, 1.24
- 5: H23-N1-C2-C3 60°; N1-C2-C3-C4 0°; N8-C9-O10-C11 0°; C9-O10-C11-C12 179°; O10-C11-C12-C13 62°, 1.56

**NCc1cccc2nc(OC[C@@H]3CC[C@H]4CC[C@@H]4C3)cnc12**

- 1: H23-N1-C2-C3 -54°; N1-C2-C3-C4 112°; N8-C9-O10-C11 0°; C9-O10-C11-C12 176°; O10-C11-C12-C13 -62°; C11 on C12 equatorial; C16 on C15 equatorial; C17 on C18 equatorial, 0.00
- 2: H23-N1-C2-C3 -62°; N1-C2-C3-C4 -112°; N8-C9-O10-C11 0°; C9-O10-C11-C12 176°; O10-C11-C12-C13 63°; C11 on C12 equatorial; C16 on C15 equatorial; C17 on C18 equatorial, 0.23
- 3: H23-N1-C2-C3 -54°; N1-C2-C3-C4 112°; N8-C9-O10-C11 -2°; C9-O10-C11-C12 177°; O10-C11-C12-C13 63°; C11 on C12 equatorial; C16 on C15 equatorial; C17 on C18 equatorial, 0.24
- 4: H23-N1-C2-C3 -170°; N1-C2-C3-C4 7°; N8-C9-O10-C11 1°; C9-O10-C11-C12 81°; O10-C11-C12-C13 -177°; C11 on C12 equatorial; C16 on C15 equatorial; C17 on C18 equatorial, 1.23
- 5: H23-N1-C2-C3 60°; N1-C2-C3-C4 1°; N8-C9-O10-C11 2°; C9-O10-C11-C12 81°; O10-C11-C12-C13 -175°; C11 on C12 equatorial; C16 on C15 equatorial; C17 on C18 equatorial, 1.48

**NCc1cccc2nc(OC[C@@H]3CC[C@H]4CC[C@H]4C3)cnc12**

- 1: H23-N1-C2-C3 -54°; N1-C2-C3-C4 112°; N8-C9-O10-C11 -2°; C9-O10-C11-C12 -79°; O10-C11-C12-C13 -60°, 0.00
- 2: H23-N1-C2-C3 -54°; N1-C2-C3-C4 112°; N8-C9-O10-C11 0°; C9-O10-C11-C12 179°; O10-C11-C12-C13 -177°, 0.14
- 3: H23-N1-C2-C3 -62°; N1-C2-C3-C4 -112°; N8-C9-O10-C11 -1°; C9-O10-C11-C12 179°; O10-C11-C12-C13 -176°, 1.18
- 4: H23-N1-C2-C3 176°; N1-C2-C3-C4 -111°; N8-C9-O10-C11 -1°; C9-O10-C11-C12 178°; O10-C11-C12-C13 59°, 1.38
- 5: H23-N1-C2-C3 -62°; N1-C2-C3-C4 -111°; N8-C9-O10-C11 2°; C9-O10-C11-C12 81°; O10-C11-C12-C13 -175°, 1.51

**CN(CC(N)=O)c1nc(N(C)C(=O)OC(=O)c2nc(Cl)ns2)no1**

- 1: C1-N2-C3-C4 82°; N2-C3-C4-N5 132°; C3-C4-N5-H30 -176°; C1-N2-C7-N8 -167°; N8-C9-N10-C11 176°; hydrogen bond N5-H···N18 2.16 Å, 0.00
- 2: C1-N2-C3-C4 69°; N2-C3-C4-N5 74°; C3-C4-N5-H30 5°; C1-N2-C7-N8 14°; N8-C9-N10-C11 160°, 3.72
- 3: C1-N2-C3-C4 79°; N2-C3-C4-N5 172°; C3-C4-N5-H30 -175°; C1-N2-C7-N8 -165°; N8-C9-N10-C11 12°, 4.97
- 4: C1-N2-C3-C4 78°; N2-C3-C4-N5 89°; C3-C4-N5-H30 -173°; C1-N2-C7-N8 -164°; N8-C9-N10-C11 -163°; hydrogen bond N5-H···N8 2.22 Å, 5.85
- 5: C1-N2-C3-C4 72°; N2-C3-C4-N5 79°; C3-C4-N5-H30 -175°; C1-N2-C7-N8 13°; N8-C9-N10-C11 -17°, 6.78

**O=C(Nc1ncco1)[C@@H]1CCC[C@@H]2NCN[C@@H]2C1**

- 1: O1-C2-N3-C4 178°; C2-N3-C4-N5 2°; O1-C2-C9-C10 99°, 0.00
- 2: O1-C2-N3-C4 -178°; C2-N3-C4-N5 176°; O1-C2-C9-C10 22°, 2.10
- 3: O1-C2-N3-C4 177°; C2-N3-C4-N5 3°; O1-C2-C9-C10 101°, 2.10
- 4: O1-C2-N3-C4 -173°; C2-N3-C4-N5 -5°; O1-C2-C9-C10 25°, 2.30
- 5: O1-C2-N3-C4 -171°; C2-N3-C4-N5 -3°; O1-C2-C9-C10 23°, 2.73

**O=C(Nc1ncco1)[C@@H]1CCC[C@@H]2NCN[C@H]2C1**

- 1: O1-C2-N3-C4 -173°; C2-N3-C4-N5 -7°; O1-C2-C9-C10 26°, 0.00
- 2: O1-C2-N3-C4 180°; C2-N3-C4-N5 2°; O1-C2-C9-C10 98°, 0.11
- 3: O1-C2-N3-C4 -178°; C2-N3-C4-N5 178°; O1-C2-C9-C10 99°, 2.09
- 4: O1-C2-N3-C4 -176°; C2-N3-C4-N5 176°; O1-C2-C9-C10 27°, 2.31
- 5: O1-C2-N3-C4 6°; C2-N3-C4-N5 173°; O1-C2-C9-C10 22°, 2.37